# Bonds broken and formed (computed, isolated molecules, 298.15 K, bond dissociation enthalpies in kcal/mol, machine-learned potential, ±0.5 kcal/mol)

COC(=O)CP(=O)(OC)OC + ClCl -> Cl + COP(=O)(CC(=O)OCCl)OC: ΔH -27.9 kcal/mol
  broken: H-C in COC(=O)CP(=O)(OC)OC 100.0, Cl-Cl in ClCl 57.8
  formed: H-Cl in Cl 103.0, C-Cl in COP(=O)(CC(=O)OCCl)OC 82.7

C=C(OC)C1CC1 + C -> CC1CC1 + C=COC: ΔH 7.1 kcal/mol
  broken: C-C in C=C(OC)C1CC1 110.8, C-H in C 104.7
  formed: C-C in CC1CC1 98.5, C-H in C=COC 109.9